**Computed conformers (gas phase, atoms numbered as in the SMILES, hydrogens last, ±0.1 kcal/mol)**

CN(C)c1cccc(Oc2ccnc3ccccc23)c1:

conformer	shape	energy above the lowest (kcal/mol)
1	C1-N2-C4-C5 163°; C7-C8-O9-C10 -90°; C8-O9-C10-C11 -1°	0.00
2	C1-N2-C4-C5 -165°; C7-C8-O9-C10 90°; C8-O9-C10-C11 -2°	0.00
3	C1-N2-C4-C5 -166°; C7-C8-O9-C10 -100°; C8-O9-C10-C11 3°	0.04
4	C1-N2-C4-C5 164°; C7-C8-O9-C10 -100°; C8-O9-C10-C11 6°	0.04
5	C1-N2-C4-C5 18°; C7-C8-O9-C10 163°; C8-O9-C10-C11 112°	1.37

O=C(CC(F)(F)F)O/N=C\CO:

conformer	shape	energy above the lowest (kcal/mol)
1	O1-C2-C3-C4 2°; C2-C3-C4-F5 61°; O1-C2-O8-N9 178°; C2-O8-N9-C10 179°; N9-C10-C11-O12 61°	0.00
2	O1-C2-C3-C4 121°; C2-C3-C4-F5 -49°; O1-C2-O8-N9 2°; C2-O8-N9-C10 -170°; N9-C10-C11-O12 -180°	0.13
3	O1-C2-C3-C4 110°; C2-C3-C4-F5 -173°; O1-C2-O8-N9 -2°; C2-O8-N9-C10 -179°; N9-C10-C11-O12 65°	0.33
4	O1-C2-C3-C4 -113°; C2-C3-C4-F5 49°; O1-C2-O8-N9 14°; C2-O8-N9-C10 -78°; N9-C10-C11-O12 108°; hydrogen bond O12-H···O1 2.08 Å	1.18

18
O=C(CC(F)(F)F)O/N=C\CO conformer 1, 0.00 kcal/mol
O -0.425 -2.184 -0.427
C 0.086 -1.144 -0.150
C 1.506 -0.947 0.315
C 2.279 -2.242 0.365
F 2.367 -2.826 -0.828
F 1.754 -3.116 1.220
F 3.531 -1.988 0.776
O -0.679 -0.011 -0.265
N -0.012 1.182 0.130
C -0.794 2.175 -0.037
C -2.205 2.115 -0.564
O -3.056 1.336 0.245
H 2.025 -0.259 -0.348
H 1.516 -0.496 1.304
H -0.346 3.120 0.245
H -2.173 1.743 -1.593
H -2.622 3.117 -0.578
H -2.752 0.426 0.189

18
O=C(CC(F)(F)F)O/N=C\CO conformer 2, 0.13 kcal/mol
O 1.027 -2.050 1.685
C 0.489 -1.571 0.736
C -0.495 -2.300 -0.154
C -1.859 -1.656 -0.218
F -2.332 -1.384 1.001
F -1.862 -0.514 -0.911
F -2.728 -2.479 -0.813
O 0.662 -0.308 0.266
N 1.623 0.433 1.020
C 1.567 1.644 0.634
C 0.646 2.214 -0.395
O 0.948 3.593 -0.487
H -0.109 -2.358 -1.170
H -0.617 -3.302 0.246
H 2.267 2.310 1.122
H -0.388 2.038 -0.088
H 0.801 1.696 -1.345
H 0.359 3.993 -1.128

18
O=C(CC(F)(F)F)O/N=C\CO conformer 3, 0.33 kcal/mol
O -1.282 -1.493 1.837
C -1.042 -0.599 1.091
C -1.563 0.816 1.232
C -0.488 1.812 1.595
F -1.029 3.006 1.843
F 0.188 1.437 2.679
F 0.404 1.983 0.608
O -0.275 -0.673 -0.035
N 0.285 -1.975 -0.226
C 0.997 -1.957 -1.284
C 1.232 -0.773 -2.187
O 1.942 0.264 -1.547
H -2.021 1.147 0.303
H -2.300 0.820 2.029
H 1.457 -2.914 -1.494
H 0.267 -0.426 -2.568
H 1.838 -1.084 -3.033
H 1.389 0.609 -0.842

18
O=C(CC(F)(F)F)O/N=C\CO conformer 4, 1.18 kcal/mol
O 1.211 -0.305 0.676
C 0.164 0.263 0.505
C -0.069 1.721 0.826
C -1.039 1.929 1.968
F -0.722 1.171 3.021
F -1.006 3.205 2.364
F -2.294 1.647 1.630
O -0.942 -0.282 -0.021
N -0.920 -1.730 -0.094
C -0.223 -2.164 -1.067
C 0.638 -1.421 -2.046
O 1.996 -1.676 -1.755
H 0.884 2.155 1.112
H -0.466 2.240 -0.043
H -0.224 -3.247 -1.120
H 0.406 -0.356 -2.045
H 0.453 -1.810 -3.045
H 2.152 -1.340 -0.865

C[Si](C)(C)[C@@H]1C(=O)OC[C@@H]1CF:

conformer	shape	energy above the lowest (kcal/mol)
1	C1-Si2-C5-C6 173°; C9-C10-C11-F12 64°	0.00
2	C1-Si2-C5-C6 -180°; C9-C10-C11-F12 -53°	0.38
3	C1-Si2-C5-C6 -59°; C9-C10-C11-F12 176°	0.90
4	C1-Si2-C5-C6 176°; C9-C10-C11-F12 -55°	1.58

C[Si](C)(C)[C@@H]1C(=O)OC[C@H]1CF:

conformer	shape	energy above the lowest (kcal/mol)
1	C1-Si2-C5-C6 179°; C9-C10-C11-F12 -65°	0.00
2	C1-Si2-C5-C6 57°; C9-C10-C11-F12 175°	0.54
3	C1-Si2-C5-C6 49°; C9-C10-C11-F12 -61°	0.95

N#C[C@@H]1C[C@@H]2OCC[C@@H](B(O)O)[C@]2(N)S1:

conformer	shape	energy above the lowest (kcal/mol)
1	C8-C9-B10-O11 -76°; C9-B10-O11-H25 178°; C9-B10-O12-H26 -1°; C9-C13-N14-H27 -174°; C4 on C5 axial; B10 on C9 equatorial; N14 on C13 axial; S15 on C13 equatorial; hydrogen bond O12-H···N14 1.91 Å	0.00
2	C8-C9-B10-O11 -173°; C9-B10-O11-H25 -5°; C9-B10-O12-H26 -179°; C9-C13-N14-H27 55°; C4 on C5 axial; B10 on C9 equatorial; N14 on C13 axial; S15 on C13 equatorial	2.35
3	C8-C9-B10-O11 25°; C9-B10-O11-H25 179°; C9-B10-O12-H26 -4°; C9-C13-N14-H27 -171°	4.27
4	C8-C9-B10-O11 -177°; C9-B10-O11-H25 -178°; C9-B10-O12-H26 3°; C9-C13-N14-H27 73°; C4 on C5 axial; B10 on C9 equatorial; N14 on C13 axial; S15 on C13 equatorial	6.42
5	C8-C9-B10-O11 -166°; C9-B10-O11-H25 -175°; C9-B10-O12-H26 179°; C9-C13-N14-H27 61°	8.76

N#C[C@@H]1C[C@@H]2OCC[C@H](B(O)O)[C@@]2(N)S1:

conformer	shape	energy above the lowest (kcal/mol)
1	C8-C9-B10-O11 -91°; C9-B10-O11-H25 -1°; C9-B10-O12-H26 -177°; C9-C13-N14-H27 -81°; C4 on C5 equatorial; B10 on C9 equatorial; N14 on C13 axial; S15 on C13 equatorial; hydrogen bond O11-H···N14 1.92 Å	0.00
2	C8-C9-B10-O11 -125°; C9-B10-O11-H25 -178°; C9-B10-O12-H26 -180°; C9-C13-N14-H27 -62°; C4 on C5 equatorial; B10 on C9 equatorial; N14 on C13 axial; S15 on C13 equatorial	7.70
3	C8-C9-B10-O11 119°; C9-B10-O11-H25 179°; C9-B10-O12-H26 -180°; C9-C13-N14-H27 50°; C4 on C5 equatorial; B10 on C9 equatorial; N14 on C13 axial; S15 on C13 equatorial	8.10
4	C8-C9-B10-O11 170°; C9-B10-O11-H25 -1°; C9-B10-O12-H26 0°; C9-C13-N14-H27 63°; C4 on C5 equatorial; B10 on C9 equatorial; N14 on C13 axial; S15 on C13 equatorial	8.30